Electron affinities of radicals (computed, isolated molecules, 298.15 K, ±2 kJ/mol)

radical: anion, electron affinity (kJ/mol)
[CH2]C(=O)OC1CC1S(C)=O: [CH2-]C(=O)OC1CC1S(C)=O, 221
CC(=O)OC1C[C]1S(C)=O: CC(=O)OC1C[C-]1S(C)=O, 226
[CH2]S(=O)C1CC1OC(C)=O: [CH2-]S(=O)C1CC1OC(C)=O, 193
COC(=O)c1ccc(C[NH])cn1: COC(=O)c1ccc(C[NH-])cn1, 138